Effects of one substituent (computed, isolated molecules, 298.15 K, ±3 kJ/mol)

Bond dissociation enthalpy

substituent: molecule; product; bond dissociation enthalpy (kJ/mol)
dimethylamino: CN(C)CNS(=O)(=O)Cc1ccccc1; [CH2]N(C)C + [NH]S(=O)(=O)Cc1ccccc1; 351
isopropyl: CC(C)CNS(=O)(=O)Cc1ccccc1; [CH2]C(C)C + [NH]S(=O)(=O)Cc1ccccc1; 380
acetyl: CC(=O)CNS(=O)(=O)Cc1ccccc1; [CH2]C(C)=O + [NH]S(=O)(=O)Cc1ccccc1; 360
ethynyl: C#CCNS(=O)(=O)Cc1ccccc1; C#C[CH2] + [NH]S(=O)(=O)Cc1ccccc1; 319
tert-butyl: CC(C)(C)CNS(=O)(=O)Cc1ccccc1; [CH2]C(C)(C)C + [NH]S(=O)(=O)Cc1ccccc1; 382
H: CNS(=O)(=O)Cc1ccccc1; [CH3] + [NH]S(=O)(=O)Cc1ccccc1; 370
ethyl: CCCNS(=O)(=O)Cc1ccccc1; [CH2]CC + [NH]S(=O)(=O)Cc1ccccc1; 378
fluoro: O=S(=O)(Cc1ccccc1)NCF; [NH]S(=O)(=O)Cc1ccccc1 + [CH2]F; 404

H: CC(=O)c1cccc(CN)c1; C[C]=O + NCc1c[c]ccc1; 410
ethynyl: C#CCC(=O)c1cccc(CN)c1; C#CC[C]=O + NCc1c[c]ccc1; 414
formyl: NCc1cccc(C(=O)CC=O)c1; NCc1c[c]ccc1 + O=[C]CC=O; 415
carbamoyl: NCc1cccc(C(=O)CC(N)=O)c1; NCc1c[c]ccc1 + NC(=O)C[C]=O; 417
methoxy: COCC(=O)c1cccc(CN)c1; COC[C]=O + NCc1c[c]ccc1; 406
trifluoromethyl: NCc1cccc(C(=O)CC(F)(F)F)c1; NCc1c[c]ccc1 + O=[C]CC(F)(F)F; 414
bromo: NCc1cccc(C(=O)CBr)c1; NCc1c[c]ccc1 + O=[C]CBr; 409
methoxycarbonyl: COC(=O)CC(=O)c1cccc(CN)c1; COC(=O)C[C]=O + NCc1c[c]ccc1; 415

Loss of carbon dioxide

substituent: molecule; product; reaction enthalpy (kJ/mol)
H: O=C(O)CCc1ccc(Cl)cc1; CCc1ccc(Cl)cc1 + O=C=O; -26
vinyl: C=CC(Cc1ccc(Cl)cc1)C(=O)O; C=CCCc1ccc(Cl)cc1 + O=C=O; -25
dihydroxyboryl: O=C(O)C(Cc1ccc(Cl)cc1)B(O)O; OB(O)CCc1ccc(Cl)cc1 + O=C=O; -12
amino: NC(Cc1ccc(Cl)cc1)C(=O)O; NCCc1ccc(Cl)cc1 + O=C=O; -18
acetoxy: CC(=O)OC(Cc1ccc(Cl)cc1)C(=O)O; CC(=O)OCCc1ccc(Cl)cc1 + O=C=O; -30
difluoromethyl: O=C(O)C(Cc1ccc(Cl)cc1)C(F)F; FC(F)CCc1ccc(Cl)cc1 + O=C=O; -35
methylthio: CSC(Cc1ccc(Cl)cc1)C(=O)O; CSCCc1ccc(Cl)cc1 + O=C=O; -25